Molecules relaxed and distorted, computed positions (Å). Atoms in the order of the SMILES, hydrogens last

# COCCN(C)/C=C\c1ccc(N)cc1

Relaxed:
33
positions
C -0.372 3.993 -0.363
O 0.408 3.099 0.396
C 0.548 1.855 -0.258
C 1.302 0.902 0.643
N 0.660 0.638 1.926
C 1.075 1.532 2.998
C -0.684 0.297 1.956
C -1.391 -0.499 1.128
C -0.915 -1.342 0.027
C -1.689 -1.506 -1.127
C -1.284 -2.335 -2.163
C -0.089 -3.049 -2.073
N 0.353 -3.839 -3.140
C 0.683 -2.912 -0.918
C 0.273 -2.076 0.111
H -0.451 4.919 0.199
H 0.094 4.199 -1.332
H -1.373 3.588 -0.538
H 1.105 1.977 -1.196
H -0.439 1.448 -0.502
H 2.286 1.317 0.859
H 1.452 -0.026 0.089
H 0.728 2.557 2.845
H 0.695 1.156 3.944
H 2.163 1.540 3.055
H -1.226 0.750 2.779
H -2.455 -0.538 1.330
H -2.625 -0.968 -1.215
H -1.898 -2.431 -3.050
H -0.389 -4.188 -3.724
H 0.974 -4.583 -2.867
H 1.607 -3.468 -0.825
H 0.873 -2.001 1.009

0.512 eV higher:
33
positions
C -0.336 4.013 -0.384
O 0.410 3.125 0.400
C 0.541 1.858 -0.237
C 1.299 0.914 0.649
N 0.693 0.655 1.892
C 1.055 1.524 3.000
C -0.665 0.316 1.957
C -1.389 -0.468 1.126
C -0.879 -1.300 -0.009
C -1.701 -1.463 -1.102
C -1.282 -2.320 -2.196
C -0.086 -3.029 -2.081
N 0.354 -3.848 -3.134
C 0.692 -2.907 -0.914
C 0.262 -2.099 0.137
H -0.447 4.881 0.200
H 0.134 4.186 -1.352
H -1.357 3.604 -0.522
H 1.110 1.984 -1.215
H -0.436 1.443 -0.505
H 2.283 1.298 0.865
H 1.479 -0.048 0.113
H 0.746 2.570 2.871
H 0.682 1.161 3.973
H 2.173 1.526 3.047
H -1.249 0.713 2.736
H -2.427 -0.504 1.355
H -2.630 -0.948 -1.241
H -1.921 -2.428 -3.059
H -0.375 -4.203 -3.694
H 0.946 -4.604 -2.863
H 1.584 -3.444 -0.805
H 0.848 -2.018 0.997

# C=C(/C=C\C(F)F)C(N)=O

9.848 eV higher:
17
positions
C -0.314 1.306 -0.943
C -0.391 0.797 0.111
C 0.740 0.028 0.563
C 1.660 -0.889 0.089
C 1.370 -1.262 -1.350
F 1.457 -2.645 -1.485
F 2.261 -0.552 -2.359
C -1.553 0.722 1.017
N -1.833 -0.030 2.076
O -2.709 1.631 0.513
H 0.580 1.497 -1.660
H -1.270 2.079 -1.469
H 1.089 0.182 1.718
H 2.289 -1.199 0.523
H 0.277 -1.127 -1.582
H -2.455 -0.222 2.516
H -1.156 -0.727 2.179

Relaxed:
17
positions
C -0.325 1.470 -1.040
C -0.367 0.803 0.118
C 0.789 0.070 0.666
C 1.534 -0.820 0.003
C 1.261 -1.267 -1.390
F 1.511 -2.601 -1.487
F 2.107 -0.649 -2.264
C -1.649 0.847 0.905
N -1.705 -0.014 1.962
O -2.559 1.601 0.630
H 0.575 1.509 -1.636
H -1.204 2.003 -1.374
H 1.050 0.286 1.696
H 2.391 -1.284 0.474
H 0.243 -1.083 -1.723
H -2.591 -0.094 2.430
H -1.062 -0.779 2.033